# Conformers (calculated, gas phase, atoms numbered as in the SMILES, hydrogens last, machine-learned potential, ±0.4 kJ/mol)

## CO/C=C\C=N/c1ccc(C)cc1

conformer  shape                                                   ΔE (kJ/mol)
1          C1-O2-C3-C4 -179°; C3-C4-C5-N6 -180°; C5-N6-C7-C8 112°  0.0
2          C1-O2-C3-C4 175°; C3-C4-C5-N6 180°; C5-N6-C7-C8 -93°    0.4
3          C1-O2-C3-C4 -178°; C3-C4-C5-N6 -180°; C5-N6-C7-C8 95°   0.5

## CO/C=C/C=N/c1ccc(F)cc1

conformer  shape                                                  ΔE (kJ/mol)
1          C1-O2-C3-C4 0°; C3-C4-C5-N6 179°; C5-N6-C7-C8 -44°     0.0
2          C1-O2-C3-C4 -177°; C3-C4-C5-N6 -180°; C5-N6-C7-C8 42°  9.8
3          C1-O2-C3-C4 -1°; C3-C4-C5-N6 -8°; C5-N6-C7-C8 140°     10.2
4          C1-O2-C3-C4 -172°; C3-C4-C5-N6 10°; C5-N6-C7-C8 -141°  17.5

## CO/C=C/C=N\c1ccc(F)cc1

conformer  shape                                                   ΔE (kJ/mol)
1          C1-O2-C3-C4 -1°; C3-C4-C5-N6 180°; C5-N6-C7-C8 -90°     0.0
2          C1-O2-C3-C4 -176°; C3-C4-C5-N6 -179°; C5-N6-C7-C8 -71°  10.2
3          C1-O2-C3-C4 -176°; C3-C4-C5-N6 -180°; C5-N6-C7-C8 -94°  10.7
4          C1-O2-C3-C4 1°; C3-C4-C5-N6 10°; C5-N6-C7-C8 -99°       18.5

## CO/C=C\C=N/c1ccc(F)cc1

conformer  shape                                                 ΔE (kJ/mol)
1          C1-O2-C3-C4 177°; C3-C4-C5-N6 178°; C5-N6-C7-C8 119°  0.0
2          C1-O2-C3-C4 -176°; C3-C4-C5-N6 179°; C5-N6-C7-C8 94°  0.7

## CO/C=C\C=N\c1ccc(F)cc1

conformer  shape                                                  ΔE (kJ/mol)
1          C1-O2-C3-C4 178°; C3-C4-C5-N6 -180°; C5-N6-C7-C8 -41°  0.0
2          C1-O2-C3-C4 173°; C3-C4-C5-N6 -180°; C5-N6-C7-C8 -41°  0.1
3          C1-O2-C3-C4 0°; C3-C4-C5-N6 180°; C5-N6-C7-C8 91°      17.7

## COC/C=C\C=N

conformer  shape                                                 ΔE (kJ/mol)
1          C1-O2-C3-C4 -72°; O2-C3-C4-C5 123°; C4-C5-C6-N7 180°  0.0
2          C1-O2-C3-C4 178°; O2-C3-C4-C5 139°; C4-C5-C6-N7 177°  0.6
3          C1-O2-C3-C4 -180°; O2-C3-C4-C5 1°; C4-C5-C6-N7 -180°  0.8
4          C1-O2-C3-C4 69°; O2-C3-C4-C5 34°; C4-C5-C6-N7 -178°   2.2
5          C1-O2-C3-C4 176°; O2-C3-C4-C5 137°; C4-C5-C6-N7 177°  2.9